# Isomers (computed, gas phase, 298.15 K)

## C15H23BrClN3O2 (±0.3 kcal/mol)

isomer: relative enthalpy (kcal/mol)
Cn1nc(CCC[C@H]2[C@H](Cl)[C@@H](CN)[C@@H](Br)C[C@@H]2O)cc1C=O: 3.6
Cn1nc(CCC[C@H]2[C@H](Cl)[C@H](CN)[C@@H](Br)C[C@H]2O)cc1C=O: 2.7
Cn1nc(CCC[C@H]2[C@H](Cl)[C@@H](CN)[C@@H](Br)C[C@H]2O)cc1C=O: 0.9
Cn1nc(CCC[C@H]2[C@@H](Cl)[C@H](CN)[C@H](Br)C[C@H]2O)cc1C=O: 0.0

## C7H13NO2 (±0.2 kcal/mol)

COCC(=O)/C=C\CCN: 1.4
COCC(=O)/C=C/CCN: 0.0

## C14H14Si (±0.2 kcal/mol)

[SiH3]/C=C\c1cccc(-c2ccccc2)c1: 1.7
[SiH3]/C=C/c1cccc(-c2ccccc2)c1: 0.0

## C12H16O3 (±0.2 kcal/mol)

CC(=O)O[C@@H]1CC[C@H](c2ccco2)CC1: 0.1
CC(=O)O[C@@H]1CC[C@@H](c2ccco2)CC1: 0.0

## C8H11NO (±0.2 kcal/mol)

C[C@@H]1C=C[C@@H](C(N)=O)C=C1: 0.0
C[C@@H]1C=C[C@H](C(N)=O)C=C1: 0.0

## C9H13NO2 (±0.2 kcal/mol)

COC(=O)[C@@H]1CC[C@H](C#N)CC1: 0.2
COC(=O)[C@@H]1CC[C@@H](C#N)CC1: 0.0

## C4H7N3O (±0.4 kcal/mol)

COCc1cnn[nH]1: 41.8
OCCc1nnc[nH]1: 15.3
N#CCC(=O)NCN: 0.0

## C9H8OS (±0.5 kcal/mol)

C1=C(c2cccs2)[C@H]1[C@H]1CO1: 59.1
O=C[C@H]1[C@H]2[C@@H](c3cccs3)[C@@H]12: 38.1
CC(=O)[C@H]1C=C1c1cccs1: 28.0
C#Cc1cccc(OCS)c1: 22.4
C=C(/C=C/C=O)c1cccs1: 4.7
C=C/C=C/C(=O)c1cccs1: 0.0